Reaction enthalpies from bond strengths (computed, gas phase, 298.15 K, bond dissociation enthalpies in kJ/mol, from a machine-learned potential, ±2 kJ/mol):

COC(=O)c1ccc(SC)cn1 + chlorine (ClCl) -> COC(=O)c1ccc(SC)c(Cl)n1 + hydrogen chloride (Cl): ΔH -118.8 kJ/mol
  broken: C-H in COC(=O)c1ccc(SC)cn1 444.4, Cl-Cl in chlorine (ClCl) 242.0
  formed: C-Cl in COC(=O)c1ccc(SC)c(Cl)n1 374.1, H-Cl in hydrogen chloride (Cl) 431.1